Bonds broken and formed (computed, gas phase, 298.15 K, bond dissociation enthalpies in kJ/mol, ±2 kJ/mol)

Fc1cocc1F + chlorine, ClCl → Fc1coc(Cl)c1F + hydrogen chloride, Cl; broken C-H in Fc1cocc1F 509, Cl-Cl in chlorine, ClCl 242; formed C-Cl in Fc1coc(Cl)c1F 425, H-Cl in hydrogen chloride, Cl 431; ΔH 751 - 856 = -105 kJ/mol